Deprotonation enthalpies (computed, gas phase, 298.15 K, from a machine-learned potential, ±0.5 kcal/mol):

**CC(C)(C)c1cc(N)no1**

ion formed	atom	deprotonation enthalpy (kcal/mol)
CC(C)(C)c1cc([NH-])no1	N	364.2

**CC(C)(C)c1cc(N)on1**

ion formed	atom	deprotonation enthalpy (kcal/mol)
CC(C)(C)c1cc([NH-])on1	N	352.5

**CC(C)(C)c1cc(O)no1**

ion formed	atom	deprotonation enthalpy (kcal/mol)
CC(C)(C)c1cc([O-])no1	O	345.7

**CC(C)(C)c1cc(S(C)(=O)=O)no1**

ion formed	atom	deprotonation enthalpy (kcal/mol)
[CH2-]S(=O)(=O)c1cc(C(C)(C)C)on1	C	359.2

**CC(C)(C)c1cc(S(C)(=O)=O)on1**

ion formed	atom	deprotonation enthalpy (kcal/mol)
[CH2-]S(=O)(=O)c1cc(C(C)(C)C)no1	C	354.4

**CC(C)c1cc(C(=O)O)no1**

ion formed	atom	deprotonation enthalpy (kcal/mol)
CC(C)c1cc(C(=O)[O-])no1	O	336.8